**Bonds broken and formed, computed (gas phase, 298.15 K, bond dissociation enthalpies in kJ/mol, from a machine-learned potential, ±2 kJ/mol)**

COC1CCCC1(N)N + hydrogen ([H][H]) -> COC1CCCC1N + ammonia (N); broken C-N in COC1CCCC1(N)N 347.4, H-H in hydrogen ([H][H]) 435.4; formed C-H in COC1CCCC1N 378.4, N-H in ammonia (N) 448.6; ΔH 782.8 - 827.0 = -44.2 kJ/mol